# Electron affinities of radicals (calculated, gas phase, 298.15 K, from a machine-learned potential, ±0.4 kcal/mol)

{"radical": "O=C([CH]S)CF", "anion": "O=C([CH-]S)CF", "electron_affinity_kcal_per_mol": 44.5}
{"radical": "O=CN1CC[CH]C1=O", "anion": "O=CN1CC[CH-]C1=O", "electron_affinity_kcal_per_mol": 50.2}
{"radical": "O=C([CH]F)CS", "anion": "O=C([CH-]F)CS", "electron_affinity_kcal_per_mol": 50.4}
{"radical": "O=[N+]([O-])CC=NC[S]", "anion": "O=[N+]([O-])CC=NC[S-]", "electron_affinity_kcal_per_mol": 61.9}
{"radical": "O=C(CF)C[S]", "anion": "O=C(CF)C[S-]", "electron_affinity_kcal_per_mol": 61.9}
{"radical": "Oc1ccc([S])nn1", "anion": "Oc1ccc([S-])nn1", "electron_affinity_kcal_per_mol": 64.1}
{"radical": "[O]c1ccc(S)nn1", "anion": "[O-]c1ccc(S)nn1", "electron_affinity_kcal_per_mol": 69.9}
{"radical": "CNC1=NN=N[N]1", "anion": "CNc1nnn[n-]1", "electron_affinity_kcal_per_mol": 71.3}